Conformers of CP(C)c1ncc(C(F)(F)F)nc1S(C)(=O)=O, calculated (isolated molecules, atoms numbered as in the SMILES, hydrogens last, ±0.1 kcal/mol):

| conformer | shape | relative energy (kcal/mol) |
| --- | --- | --- |
| 1 | C1-P2-C4-N5 -90°; C6-C7-C8-F9 -4°; N12-C13-S14-C15 12° | 0.00 |
| 2 | C1-P2-C4-N5 -90°; C6-C7-C8-F9 121°; N12-C13-S14-C15 -102° | 1.16 |